**Reaction enthalpies from bond strengths, computed (isolated molecules, 298.15 K, bond dissociation enthalpies in kJ/mol, from a machine-learned potential, ±2 kJ/mol)**

CC1C2C(C=O)C12 + Cl -> CC1C2C(Cl)C12 + C=O: ΔH 56 kJ/mol
  broken: C-C in CC1C2C(C=O)C12 354, Cl-H in Cl 431
  formed: C-Cl in CC1C2C(Cl)C12 361, C-H in C=O 368

COC(=O)C1C2C(Oc3ccccc3)C12 + CCl -> C + COC(=O)C1C2C1C2(Cl)Oc1ccccc1: ΔH -20 kJ/mol
  broken: H-C in COC(=O)C1C2C(Oc3ccccc3)C12 434, C-Cl in CCl 350
  formed: H-C in C 438, C-Cl in COC(=O)C1C2C1C2(Cl)Oc1ccccc1 366